## Reaction energies (calculated, isolated molecules, 298.15 K, machine-learned potential, ±0.03 eV)

| reaction | heat of reaction (eV) | ΔG (eV) | log10 K |
| --- | --- | --- | --- |
| NCc1cc(Cl)cc(C(N)=O)n1 + O → N + NCc1cc(Cl)cc(C(=O)O)n1 | 0.158 | 0.177 | -3.0 |